**Geometry and vibrations, computed (isolated molecules, Å, at the energy minimum)**

C=C(C)[C@@H]1O[C@H]1[S@](C)=O, C6H10O2S:

19
C=C(C)[C@@H]1O[C@H]1[S@](C)=O C6H10O2S
S 0.67 2.12 -0.94
H -2.83 -0.42 1.68
C 0.53 0.43 -0.36
H 1.36 0.10 0.27
H -1.64 0.46 -0.48
C -0.80 -0.17 -0.21
C -1.85 -0.79 1.98
H 2.34 2.74 -2.48
C -0.60 -2.47 0.61
C -1.06 -1.23 0.79
H 1.83 1.04 -2.71
H -1.34 0.03 2.50
C 2.10 1.81 -1.98
O 1.14 2.92 0.22
O 0.05 -0.49 -1.32
H 2.92 1.49 -1.34
H -0.05 -2.74 -0.28
H -1.98 -1.60 2.68
H -0.79 -3.24 1.35

Frequencies (harmonic, cm-1): 47, 79, 89, 144, 181, 214, 245, 253, 291, 362, 390, 404, 516, 541, 696, 725, 817, 851, 895, 928, 936, 953, 980, 999, 1024, 1071, 1104, 1117, 1137, 1225, 1280, 1307, 1330, 1415, 1443, 1457, 1465, 1473, 1490, 1502, 1709, 3033, 3043, 3093, 3120, 3123, 3137, 3150, 3155, 3160, 3250
Zero-point energy: 4.113 eV
Entropy at 298.15 K (vibrations below 60 cm^-1 counted as 60): 423.2 J/(mol K)
Rotational constants (GHz): 2.957, 0.769, 0.657

O=S(=O)(NC1CCCCC1)c1cnsn1, C8H13N3O2S2:

28
O=S(=O)(NC1CCCCC1)c1cnsn1 C8H13N3O2S2
H 2.20 0.28 -0.90
N -2.15 -2.29 -0.07
H 0.82 2.33 -1.15
C 1.73 0.73 -0.03
S 0.47 -2.51 -0.66
H -1.04 2.48 2.14
H -1.26 2.18 0.42
S -3.61 -2.29 -0.79
O 0.73 -3.80 -0.12
H 1.39 2.79 1.81
C 0.43 -0.02 0.27
C -0.28 0.58 1.47
C -0.56 2.06 1.26
C 1.45 2.21 -0.26
H 2.40 0.60 0.82
H -1.21 0.03 1.65
H 0.35 0.45 2.36
C -1.26 -2.43 -1.03
N -3.13 -2.46 -2.34
O 1.12 -2.03 -1.83
C 0.73 2.82 0.94
H 0.38 -1.80 1.41
C -1.81 -2.52 -2.34
H -0.23 0.07 -0.60
N 0.70 -1.44 0.52
H 0.50 3.88 0.75
H 2.38 2.74 -0.45
H -1.25 -2.63 -3.25

Frequencies (harmonic, cm-1): 27, 29, 35, 88, 118, 144, 191, 232, 270, 283, 315, 324, 379, 388, 439, 460, 479, 496, 534, 555, 607, 639, 693, 714, 802, 813, 816, 846, 858, 904, 910, 911, 927, 949, 972, 1020, 1054, 1071, 1093, 1111, 1132, 1175, 1183, 1212, 1221, 1278, 1291, 1301, 1308, 1327, 1352, 1366, 1372, 1380, 1388, 1390, 1403, 1420, 1455, 1485, 1490, 1493, 1496, 1500, 1514, 3002, 3015, 3020, 3024, 3028, 3036, 3075, 3082, 3084, 3088, 3103, 3245, 3569
Zero-point energy: 6.063 eV
Entropy at 298.15 K (vibrations below 60 cm^-1 counted as 60): 494.7 J/(mol K)
Rotational constants (GHz): 0.743, 0.337, 0.273